Reaction energies (computed, isolated molecules, 298.15 K, from a machine-learned potential, ±0.5 kcal/mol)

reaction	type	heat of reaction (kcal/mol)
COCCS + C (methane) = CCS + COC (dimethyl ether)	exchange of groups with methane	6.0
COCCS + C (methane) = CCOC + CS (methanethiol)	exchange of groups with methane	3.7
COCCS + ClCl (chlorine) = COC(Cl)CS + Cl (hydrogen chloride)	chlorination of a saturated carbon	-34.7
COCCS + ClCl (chlorine) = SCCOCCl + Cl (hydrogen chloride)	chlorination of a saturated carbon	-32.2